Conformers (computed, gas phase, atoms numbered as in the SMILES, hydrogens last, from a machine-learned potential, ±0.4 kJ/mol):

**CN(C)/C=C/C(=O)C[Si](C)(C)C**

conformer,shape,energy above the lowest (kJ/mol)
1,C1-N2-C4-C5 6°; C4-C5-C6-O7 -1°; C5-C6-C8-Si9 93°; C6-C8-Si9-C10 -178°,0.0
2,C1-N2-C4-C5 -162°; C4-C5-C6-O7 1°; C5-C6-C8-Si9 94°; C6-C8-Si9-C10 -60°,0.1
3,C1-N2-C4-C5 -162°; C4-C5-C6-O7 2°; C5-C6-C8-Si9 97°; C6-C8-Si9-C10 65°,0.3
4,C1-N2-C4-C5 -7°; C4-C5-C6-O7 -178°; C5-C6-C8-Si9 -92°; C6-C8-Si9-C10 73°,4.7

**CN(C)/C=C/C(=O)Cc1ccc(F)cc1**

conformer,shape,energy above the lowest (kJ/mol)
1,C1-N2-C4-C5 164°; C4-C5-C6-O7 -1°; C5-C6-C8-C9 73°; C6-C8-C9-C10 59°,0.0
2,C1-N2-C4-C5 163°; C4-C5-C6-O7 -2°; C5-C6-C8-C9 76°; C6-C8-C9-C10 61°,0.0
3,C1-N2-C4-C5 -6°; C4-C5-C6-O7 -1°; C5-C6-C8-C9 67°; C6-C8-C9-C10 -117°,0.2
4,C1-N2-C4-C5 164°; C4-C5-C6-O7 -2°; C5-C6-C8-C9 49°; C6-C8-C9-C10 -117°,0.4
5,C1-N2-C4-C5 159°; C4-C5-C6-O7 176°; C5-C6-C8-C9 80°; C6-C8-C9-C10 50°,3.5

**CN(C)/C=C\C(=O)Cc1ccc(F)cc1**

conformer,shape,energy above the lowest (kJ/mol)
1,C1-N2-C4-C5 14°; C4-C5-C6-O7 17°; C5-C6-C8-C9 90°; C6-C8-C9-C10 -108°,0.0
2,C1-N2-C4-C5 -167°; C4-C5-C6-O7 17°; C5-C6-C8-C9 89°; C6-C8-C9-C10 75°,0.1
3,C1-N2-C4-C5 167°; C4-C5-C6-O7 -9°; C5-C6-C8-C9 78°; C6-C8-C9-C10 63°,1.9

**CN(C)CC(=O)/C=C\B(O)O**

conformer,shape,energy above the lowest (kJ/mol)
1,C1-N2-C4-C5 166°; N2-C4-C5-O6 -1°; C4-C5-C7-C8 -180°; C7-C8-B9-O10 -1°; C8-B9-O10-H22 0°; hydrogen bond O10-H···O6 1.72 Å,0.0
2,C1-N2-C4-C5 166°; N2-C4-C5-O6 0°; C4-C5-C7-C8 -179°; C7-C8-B9-O10 -1°; C8-B9-O10-H22 0°; hydrogen bond O10-H···O6 1.73 Å,15.2